# Deprotonation enthalpies, calculated (gas phase, 298.15 K, machine-learned potential, ±0.5 kcal/mol)

## CSC1CCN(C(C)=O)CC1

| ion formed | atom | deprotonation enthalpy (kcal/mol) |
| --- | --- | --- |
| [CH2-]C(=O)N1CCC(SC)CC1 | C | 372.6 |

## CSC1CCN(C(N)=O)CC1

| ion formed | atom | deprotonation enthalpy (kcal/mol) |
| --- | --- | --- |
| CSC1CCN(C([NH-])=O)CC1 | N | 356.8 |

## CSC1CCN(CO)CC1

| ion formed | atom | deprotonation enthalpy (kcal/mol) |
| --- | --- | --- |
| CSC1CCN(C[O-])CC1 | O | 367.3 |

## CSC1CCN(N)CC1

| ion formed | atom | deprotonation enthalpy (kcal/mol) |
| --- | --- | --- |
| CSC1CCN([NH-])CC1 | N | 388.2 |

## CSC1CCN(O)CC1

| ion formed | atom | deprotonation enthalpy (kcal/mol) |
| --- | --- | --- |
| CSC1CCN([O-])CC1 | O | 370.7 |

## CSC1CCN(S(C)(=O)=O)CC1

| ion formed | atom | deprotonation enthalpy (kcal/mol) |
| --- | --- | --- |
| [CH2-]S(=O)(=O)N1CCC(SC)CC1 | C | 363.5 |